Calculated bonds broken and formed (isolated molecules, 298.15 K, bond dissociation enthalpies in kJ/mol, from a machine-learned potential, ±1.7 kJ/mol):

C#CCCN + hydrogen, [H][H] → ammonia, N + ethylacetylene, C#CCC
Broken: N-C in C#CCCN 364.9, H-H in hydrogen, [H][H] 435.4
Formed: N-H in ammonia, N 448.6, C-H in ethylacetylene, C#CCC 428.2
ΔH = 800.3 - 876.8 = -76.5 kJ/mol